Electron affinities of radicals, calculated (isolated molecules, 298.15 K, from a machine-learned potential, ±0.03 eV)

radical: anion | electron affinity (eV)
COC(=O)[CH]C(C)(C)c1cccc2n[nH]cc12: COC(=O)[CH-]C(C)(C)c1cccc2n[nH]cc12 | 1.853
COC(=O)[CH]C(C)(C)c1cccc(S(C)(=O)=O)c1: COC(=O)[CH-]C(C)(C)c1cccc(S(C)(=O)=O)c1 | 2.305
[CH2]S(=O)(=O)c1cccc(C(C)(C)CC(=O)OC)c1: [CH2-]S(=O)(=O)c1cccc(C(C)(C)CC(=O)OC)c1 | 2.475
COC(=O)CC(C)(C)c1cccc2c1=C[N]N=2: COC(=O)CC(C)(C)c1cccc2n[n-]cc12 | 2.947
COC(=O)[CH]C(=O)N(C)c1cnno1: COC(=O)[CH-]C(=O)N(C)c1cnno1 | 3.264
COC(=O)C=Cc1nc(O)nnc1S([NH])(=O)=O: COC(=O)C=Cc1nc(O)nnc1S([NH-])(=O)=O | 3.913
COC(=O)C=Cc1nc([O])nnc1S(N)(=O)=O: COC(=O)C=Cc1nc([O-])nnc1S(N)(=O)=O | 4.150